## Enthalpies of isomers of C17H24N2OS, computed (isolated molecules, 298.15 K, ±1.3 kJ/mol)

isomer,enthalpy above the lowest of these (kJ/mol)
CC[C@@]12CCSC[C@H]1NCCC[C@H](C#Cc1ccon1)C2,7.1
CC[C@@]12CCSC[C@@H]1NCCC[C@H](C#Cc1ccon1)C2,0.0
CC[C@@]12CCSC[C@H]1NCCC[C@@H](C#Cc1ccon1)C2,6.5
CC[C@@]12CCSC[C@@H]1NCCC[C@@H](C#Cc1ccon1)C2,0.9